Calculated electron affinities of radicals (gas phase, 298.15 K, machine-learned potential, ±0.6 kcal/mol)

radical	anion	electron affinity (kcal/mol)
O=C([CH]OC(F)(F)F)c1nnccc1F	O=C([CH-]OC(F)(F)F)c1nnccc1F	59.7
[NH]C(=O)CS(N)(=O)=O	[NH-]C(=O)CS(N)(=O)=O	89.2
NC(=O)[CH]S(N)(=O)=O	NC(=O)[CH-]S(N)(=O)=O	68.4
[NH]S(=O)(=O)CC(N)=O	[NH-]S(=O)(=O)CC(N)=O	87.6
COC(=O)[CH]CC(C)Cc1ccccc1	COC(=O)[CH-]CC(C)Cc1ccccc1	41.2
[CH2]C(=O)NC1CCCC(F)O1	[CH2-]C(=O)NC1CCCC(F)O1	38.6
CC(=O)[N]C1CCCC(F)O1	CC(=O)[N-]C1CCCC(F)O1	69.9
[CH2]C(=O)c1cccc(C(=O)CC2CC2)c1	[CH2-]C(=O)c1cccc(C(=O)CC2CC2)c1	54.0
CC(=O)c1cccc(C(=O)[CH]C2CC2)c1	CC(=O)c1cccc(C(=O)[CH-]C2CC2)c1	49.4
NCC[N]C(=O)c1cccc(C(F)(F)F)c1	NCC[N-]C(=O)c1cccc(C(F)(F)F)c1	76.7
[C]#CC(O)C(=O)Cc1ccc(F)cc1	[C-]#CC(O)C(=O)Cc1ccc(F)cc1	84.6
C#C[C](O)C(=O)Cc1ccc(F)cc1	C#C[C-](O)C(=O)Cc1ccc(F)cc1	48.0
C#CC([O])C(=O)Cc1ccc(F)cc1	C#CC([O-])C(=O)Cc1ccc(F)cc1	69.7
C#CC(O)C(=O)[CH]c1ccc(F)cc1	C#CC(O)C(=O)[CH-]c1ccc(F)cc1	61.3
COc1ccc([N]CC(=O)O)cc1	COc1ccc([N-]CC(=O)O)cc1	47.9
COc1ccc(N[CH]C(=O)O)cc1	COc1ccc(N[CH-]C(=O)O)cc1	30.6
[O]C(=O)CC(c1ccccc1)c1ccco1	O=C([O-])CC(c1ccccc1)c1ccco1	83.4
O=C(O)[CH]C(c1ccccc1)c1ccco1	O=C(O)[CH-]C(c1ccccc1)c1ccco1	48.1